Conformers, calculated (isolated molecules, atoms numbered as in the SMILES, hydrogens last, ±0.1 kcal/mol)

**CO[C@@](N)(O)CC(F)(F)F**

{"conformer": "1", "shape": "C1-O2-C3-N4 -172°; O2-C3-N4-H14 -160°; O2-C3-O5-H16 -76°; O2-C3-C6-C7 55°; C3-C6-C7-F8 55°", "energy_above_the_lowest_kcal_per_mol": 0.00}
{"conformer": "2", "shape": "C1-O2-C3-N4 -64°; O2-C3-N4-H14 -55°; O2-C3-O5-H16 -87°; O2-C3-C6-C7 56°; C3-C6-C7-F8 -70°", "energy_above_the_lowest_kcal_per_mol": 0.12}
{"conformer": "3", "shape": "C1-O2-C3-N4 -60°; O2-C3-N4-H14 84°; O2-C3-O5-H16 61°; O2-C3-C6-C7 -51°; C3-C6-C7-F8 77°", "energy_above_the_lowest_kcal_per_mol": 0.21}
{"conformer": "4", "shape": "C1-O2-C3-N4 -49°; O2-C3-N4-H14 80°; O2-C3-O5-H16 54°; O2-C3-C6-C7 -162°; C3-C6-C7-F8 -171°", "energy_above_the_lowest_kcal_per_mol": 0.72}
{"conformer": "5", "shape": "C1-O2-C3-N4 55°; O2-C3-N4-H14 -178°; O2-C3-O5-H16 49°; O2-C3-C6-C7 -50°; C3-C6-C7-F8 -49°", "energy_above_the_lowest_kcal_per_mol": 1.07}

18
CO[C@@](N)(O)CC(F)(F)F conformer 1, 0.00 kcal/mol
C 0.0220 -2.1220 0.2003
O -0.3649 -1.1046 -0.7104
C -0.7868 0.0968 -0.1327
N -1.2989 0.8468 -1.2473
O -1.8202 -0.0892 0.7937
C 0.3091 0.7829 0.6983
C 1.6143 1.0588 -0.0004
F 1.4608 1.7648 -1.1296
F 2.2844 -0.0511 -0.3206
F 2.4142 1.7790 0.7997
H -0.7212 -2.2442 0.9860
H 0.9973 -1.9145 0.6407
H 0.0879 -3.0346 -0.3826
H -1.3407 1.8328 -1.0316
H -0.6997 0.7187 -2.0505
H -2.6082 -0.2418 0.2615
H -0.0797 1.7378 1.0461
H 0.5302 0.1836 1.5795

18
CO[C@@](N)(O)CC(F)(F)F conformer 2, 0.12 kcal/mol
C 0.5038 2.1292 -0.8677
O -0.2833 1.0039 -0.5063
C 0.3077 0.1265 0.4010
N 1.4845 -0.4597 -0.1995
O 0.7146 0.7496 1.5881
C -0.7989 -0.8321 0.8423
C -1.5161 -1.5904 -0.2451
F -2.3012 -0.8294 -1.0007
F -0.6698 -2.2304 -1.0726
F -2.2963 -2.5333 0.3061
H 1.4563 1.8291 -1.3014
H -0.0788 2.6733 -1.6034
H 0.6776 2.7731 -0.0051
H 1.2461 -0.8962 -1.0792
H 1.8685 -1.1709 0.4082
H 1.6013 1.0876 1.4294
H -0.3682 -1.5677 1.5181
H -1.5479 -0.2624 1.3877

18
CO[C@@](N)(O)CC(F)(F)F conformer 3, 0.21 kcal/mol
C 0.9859 1.8960 0.7384
O 0.0725 1.0538 0.0544
C 0.4451 -0.3037 -0.0096
N 1.6961 -0.5629 -0.6623
O 0.5983 -0.8493 1.2685
C -0.6603 -0.9904 -0.8125
C -2.0736 -0.7299 -0.3537
F -2.5402 0.4625 -0.7107
F -2.9025 -1.6459 -0.8733
F -2.1999 -0.8182 0.9879
H 1.9278 1.9867 0.1948
H 0.5128 2.8708 0.7917
H 1.1857 1.5302 1.7446
H 2.4595 -0.4421 -0.0120
H 1.8214 0.0565 -1.4500
H -0.2475 -0.7763 1.7186
H -0.5988 -0.6770 -1.8525
H -0.4824 -2.0608 -0.7624

18
CO[C@@](N)(O)CC(F)(F)F conformer 4, 0.72 kcal/mol
C -1.5133 -1.9973 -0.5550
O -0.4023 -1.4531 0.1402
C -0.1887 -0.0845 -0.0756
N -0.2108 0.2457 -1.4697
O -1.1954 0.6644 0.5735
C 1.2005 0.1500 0.5187
C 1.5609 1.5781 0.8319
F 2.8588 1.6629 1.1525
F 0.8744 2.0707 1.8663
F 1.3630 2.4065 -0.2057
H -1.3177 -2.0355 -1.6265
H -2.4194 -1.4219 -0.3614
H -1.6419 -3.0057 -0.1762
H -1.1725 0.3228 -1.7763
H 0.2085 1.1546 -1.6078
H -1.2222 0.3940 1.4964
H 1.2764 -0.4104 1.4481
H 1.9417 -0.2414 -0.1735

**CC(=O)C[C@@H]1CC[C@@H]1c1ccc(C)cc1**

{"conformer": "1", "shape": "C1-C2-C4-C5 -163°; C2-C4-C5-C6 173°; C7-C8-C9-C10 -20°", "energy_above_the_lowest_kcal_per_mol": 0.00}
{"conformer": "2", "shape": "C1-C2-C4-C5 -142°; C2-C4-C5-C6 -179°; C7-C8-C9-C10 -3°", "energy_above_the_lowest_kcal_per_mol": 0.09}
{"conformer": "3", "shape": "C1-C2-C4-C5 177°; C2-C4-C5-C6 -76°; C7-C8-C9-C10 11°", "energy_above_the_lowest_kcal_per_mol": 1.61}
{"conformer": "4", "shape": "C1-C2-C4-C5 176°; C2-C4-C5-C6 -71°; C7-C8-C9-C10 -20°", "energy_above_the_lowest_kcal_per_mol": 1.83}

**CO[C@@H](NC(=O)c1ccccc1)[C@@](C)(CS(C)(=O)=O)c1nnns1**

{"conformer": "1", "shape": "C1-O2-C3-N4 69°; O2-C3-N4-C5 -104°; C3-N4-C5-O6 4°; N4-C5-C7-C8 -164°; O2-C3-C13-C14 60°; hydrogen bond N4-H···N21 2.19 Å", "energy_above_the_lowest_kcal_per_mol": 0.00}
{"conformer": "2", "shape": "C1-O2-C3-N4 70°; O2-C3-N4-C5 -103°; C3-N4-C5-O6 0°; N4-C5-C7-C8 -157°; O2-C3-C13-C14 -59°", "energy_above_the_lowest_kcal_per_mol": 1.45}
{"conformer": "3", "shape": "C1-O2-C3-N4 75°; O2-C3-N4-C5 -122°; C3-N4-C5-O6 -6°; N4-C5-C7-C8 23°; O2-C3-C13-C14 180°", "energy_above_the_lowest_kcal_per_mol": 2.18}
{"conformer": "4", "shape": "C1-O2-C3-N4 62°; O2-C3-N4-C5 -98°; C3-N4-C5-O6 -3°; N4-C5-C7-C8 24°; O2-C3-C13-C14 -65°", "energy_above_the_lowest_kcal_per_mol": 2.38}
{"conformer": "5", "shape": "C1-O2-C3-N4 80°; O2-C3-N4-C5 -139°; C3-N4-C5-O6 -11°; N4-C5-C7-C8 -162°; O2-C3-C13-C14 53°", "energy_above_the_lowest_kcal_per_mol": 3.29}

**C=C(C)[C@@H](CCOC)N=O**

{"conformer": "1", "shape": "C1-C2-C4-C5 122°; C2-C4-C5-C6 -59°; C4-C5-C6-O7 -61°; C5-C6-O7-C8 177°; C2-C4-N9-O10 133°", "energy_above_the_lowest_kcal_per_mol": 0.00}
{"conformer": "2", "shape": "C1-C2-C4-C5 128°; C2-C4-C5-C6 -169°; C4-C5-C6-O7 63°; C5-C6-O7-C8 -176°; C2-C4-N9-O10 129°", "energy_above_the_lowest_kcal_per_mol": 0.31}
{"conformer": "3", "shape": "C1-C2-C4-C5 129°; C2-C4-C5-C6 -61°; C4-C5-C6-O7 -180°; C5-C6-O7-C8 179°; C2-C4-N9-O10 132°", "energy_above_the_lowest_kcal_per_mol": 0.74}
{"conformer": "4", "shape": "C1-C2-C4-C5 131°; C2-C4-C5-C6 -172°; C4-C5-C6-O7 178°; C5-C6-O7-C8 178°; C2-C4-N9-O10 122°", "energy_above_the_lowest_kcal_per_mol": 0.95}
{"conformer": "5", "shape": "C1-C2-C4-C5 -86°; C2-C4-C5-C6 -166°; C4-C5-C6-O7 62°; C5-C6-O7-C8 -178°; C2-C4-N9-O10 -111°", "energy_above_the_lowest_kcal_per_mol": 1.20}

**C=C[C@@H](CC(C)=O)O/C=C\c1ccccc1**

{"conformer": "1", "shape": "C1-C2-C3-C4 118°; C2-C3-C4-C5 -176°; C3-C4-C5-C6 -115°; C2-C3-O8-C9 73°; C3-O8-C9-C10 -180°", "energy_above_the_lowest_kcal_per_mol": 0.00}
{"conformer": "2", "shape": "C1-C2-C3-C4 -122°; C2-C3-C4-C5 -175°; C3-C4-C5-C6 -116°; C2-C3-O8-C9 146°; C3-O8-C9-C10 157°", "energy_above_the_lowest_kcal_per_mol": 0.04}
{"conformer": "3", "shape": "C1-C2-C3-C4 109°; C2-C3-C4-C5 -74°; C3-C4-C5-C6 160°; C2-C3-O8-C9 69°; C3-O8-C9-C10 -176°", "energy_above_the_lowest_kcal_per_mol": 0.50}
{"conformer": "4", "shape": "C1-C2-C3-C4 112°; C2-C3-C4-C5 -178°; C3-C4-C5-C6 -115°; C2-C3-O8-C9 148°; C3-O8-C9-C10 155°", "energy_above_the_lowest_kcal_per_mol": 0.68}
{"conformer": "5", "shape": "C1-C2-C3-C4 15°; C2-C3-C4-C5 56°; C3-C4-C5-C6 55°; C2-C3-O8-C9 164°; C3-O8-C9-C10 161°", "energy_above_the_lowest_kcal_per_mol": 1.58}

**C=C(C)[C@@H](Br)CCCF**

{"conformer": "1", "shape": "C1-C2-C4-Br5 111°; C2-C4-C6-C7 62°; C4-C6-C7-C8 -179°; C6-C7-C8-F9 63°", "energy_above_the_lowest_kcal_per_mol": 0.00}
{"conformer": "2", "shape": "C1-C2-C4-Br5 112°; C2-C4-C6-C7 179°; C4-C6-C7-C8 -53°; C6-C7-C8-F9 -55°", "energy_above_the_lowest_kcal_per_mol": 0.14}
{"conformer": "3", "shape": "C1-C2-C4-Br5 113°; C2-C4-C6-C7 57°; C4-C6-C7-C8 59°; C6-C7-C8-F9 55°", "energy_above_the_lowest_kcal_per_mol": 0.36}
{"conformer": "4", "shape": "C1-C2-C4-Br5 111°; C2-C4-C6-C7 171°; C4-C6-C7-C8 -178°; C6-C7-C8-F9 -63°", "energy_above_the_lowest_kcal_per_mol": 0.48}
{"conformer": "5", "shape": "C1-C2-C4-Br5 -112°; C2-C4-C6-C7 173°; C4-C6-C7-C8 -176°; C6-C7-C8-F9 62°", "energy_above_the_lowest_kcal_per_mol": 0.57}